**Calculated geometry (isolated molecules, Å, at the energy minimum)**

20
C7H8F3NO
C 0.966 -0.596 1.006
C 0.795 0.367 -0.152
H -0.975 1.505 -0.743
F 0.948 -0.725 -3.471
H -0.393 1.793 0.897
F 0.579 1.277 -2.758
H -0.624 -1.520 2.196
H -0.526 -2.090 0.536
C -1.419 -0.117 0.689
H 1.618 1.068 -0.270
O 0.689 -0.448 -1.349
F 2.479 0.349 -2.401
N -2.969 0.732 2.620
C -0.425 -1.215 1.173
C -0.542 1.031 0.132
C -2.298 0.351 1.758
H 1.240 -0.019 1.890
C 1.164 0.105 -2.468
H -2.051 -0.518 -0.101
H 1.745 -1.330 0.817
SMILES: N#C[C@@H]1CC[C@@H](OC(F)(F)F)C1

27
C12H13NO
H 4.732 0.193 0.432
C 3.819 -0.170 -0.019
C -0.952 -0.612 0.236
H -3.405 1.101 -0.591
H -0.529 0.801 -1.344
C -1.974 -0.388 1.338
H 2.562 0.552 1.575
C 3.862 -0.843 -1.239
C 2.681 -1.302 -1.800
C -2.251 1.115 1.227
C 1.426 -0.430 0.057
H -1.877 -0.261 -1.706
H -0.883 -1.661 -0.054
C -1.399 0.312 -0.913
C -3.428 1.549 1.972
C -2.382 1.326 -0.292
H -1.386 1.660 1.606
H 2.698 -1.823 -2.747
N -4.377 1.879 2.546
C 1.457 -1.099 -1.163
H -1.602 -0.696 2.311
O 0.296 -0.190 0.781
H -2.172 2.353 -0.580
H 4.804 -1.003 -1.742
H 0.552 -1.460 -1.628
H -2.885 -0.943 1.111
C 2.612 0.037 0.627
SMILES: N#C[C@@H]1CC[C@@H](Oc2ccccc2)C1

28
C12H12N2O2
H 0.529 1.188 1.609
C 0.997 0.314 -0.969
N 3.349 -1.971 -2.731
H 0.814 1.378 -0.884
C 0.440 -1.953 -0.405
N -3.521 0.500 3.322
H -2.789 2.741 0.786
H -0.180 -2.662 0.126
C -0.920 -0.094 0.618
H 2.663 0.559 -2.321
O 3.521 -3.178 -2.808
C -2.614 1.036 2.843
C 1.474 -2.418 -1.208
H -0.159 -0.028 2.687
H -1.491 -0.960 0.954
H -1.060 2.853 0.457
O 4.023 -1.132 -3.312
C -0.384 0.646 1.863
C 2.253 -1.493 -1.880
H 1.680 -3.470 -1.319
H -1.105 2.471 2.845
C -1.895 0.913 -0.058
C 2.033 -0.127 -1.777
C 0.187 -0.588 -0.273
C -1.468 1.679 2.193
H -1.622 1.110 -1.093
C -1.854 2.186 0.796
H -2.901 0.497 -0.061
SMILES: N#C[C@@H]1CC[C@@H](c2ccc([N+](=O)[O-])cc2)C1

23
C10H11NO
N -1.058 -2.086 3.880
C 0.642 0.458 0.114
C 0.545 0.088 -1.319
H -0.095 -1.522 0.609
H -1.652 1.362 2.460
O -0.618 -0.507 -1.714
C -1.215 0.692 1.722
C 1.383 0.214 -2.378
H -2.009 0.061 1.323
C -0.487 1.421 0.590
H -1.161 1.677 -0.224
H -1.349 -1.232 -3.510
H 1.052 -0.416 -4.521
C -0.125 -0.212 2.309
C -0.503 -0.759 -3.048
C 0.553 -0.764 1.051
H 1.523 -1.216 1.247
H 2.367 0.648 -2.356
H 1.609 0.943 0.245
C 0.698 -0.340 -3.509
H 0.585 0.393 2.878
C -0.639 -1.253 3.195
H -0.046 2.348 0.956
SMILES: N#C[C@@H]1CC[C@H](c2ccco2)C1

23
C7H12BNO2
H 0.587 -3.308 -0.473
H -0.990 0.460 2.194
C -0.419 0.857 0.099
H 1.986 -1.355 0.139
H 0.675 -1.652 2.071
H -0.812 -1.703 1.130
H 0.720 0.803 1.932
C -0.891 -2.196 -1.429
H -2.229 2.630 -0.701
O 0.694 3.102 0.400
C 0.135 -1.172 1.256
C 0.716 0.194 -0.705
C -0.156 0.307 1.510
H 0.587 4.051 0.309
H 0.486 0.129 -1.769
H 1.130 -2.389 -1.873
C 0.927 -1.201 -0.066
B -0.424 2.428 0.009
N -1.987 -2.033 -1.760
H -1.371 0.443 -0.249
O -1.484 3.169 -0.436
H 1.624 0.787 -0.601
C 0.497 -2.350 -0.986
SMILES: N#CC[C@@H]1CC[C@@H](B(O)O)C1

23
C7H12BNO2
O -0.124 -2.451 2.391
H -0.644 -3.255 2.323
C -0.339 1.006 0.712
H -0.258 1.897 1.334
C 1.628 -0.428 0.521
C -0.592 1.585 -1.788
H -1.105 2.526 -1.591
B -0.485 -1.551 1.428
C -1.602 0.539 -1.936
H 0.542 -0.822 -1.298
C 1.182 -0.038 -0.883
H 2.014 -1.445 0.582
H 2.422 0.244 0.852
N -2.368 -0.328 -1.965
H -0.057 1.690 -2.732
O -1.491 -1.922 0.589
H -1.408 0.830 0.568
H 1.060 2.072 -0.551
H -1.742 -1.314 -0.112
C 0.367 1.234 -0.646
H 0.639 0.021 2.402
C 0.353 -0.209 1.375
H 2.009 0.118 -1.576
SMILES: N#CC[C@@H]1CC[C@H](B(O)O)C1